# Isomers of C11H12O2S, calculated (gas phase, 298.15 K, machine-learned potential, ±1 kJ/mol)

isomer	relative enthalpy (kJ/mol)
C[S@](=O)/C=C/c1cccc([C@H]2CO2)c1	0.0
C[S@](=O)/C=C/c1cccc([C@@H]2CO2)c1	0.4
C[S@](=O)/C=C\c1cccc([C@H]2CO2)c1	16.5
C[S@](=O)/C=C\c1cccc([C@@H]2CO2)c1	16.6